# Bond lengths and angles, calculated (gas phase, atoms numbered as in the SMILES, hydrogens last)

## C[C@@H](C(C)(C)[C@@]12CC[C@@H]1COCN2)S(C)(=O)=O

bond: length (Å)
- C1-C2: 1.529
- C2-C3: 1.553
- C3-C4: 1.534
- C3-C5: 1.532
- C3-C6: 1.561
- C6-C7: 1.555
- C7-C8: 1.539
- C8-C9: 1.542
- C9-C10: 1.515
- C10-O11: 1.417
- O11-C12: 1.416
- C12-N13: 1.441
- C2-S14: 1.810
- S14-C15: 1.773
- S14=O16: 1.436
- S14=O17: 1.437
- C9-C6: 1.572
- N13-C6: 1.476
- C1-H18: 1.089
- C1-H19: 1.085
- C1-H20: 1.089
- C2-H21: 1.092
- C4-H22: 1.089
- C4-H23: 1.085
- C4-H24: 1.090
- C5-H25: 1.090
- C5-H26: 1.089
- C5-H27: 1.089
- C7-H28: 1.089
- C7-H29: 1.087
- C8-H30: 1.087
- C8-H31: 1.088
- C9-H32: 1.090
- C10-H33: 1.090
- C10-H34: 1.096
- C12-H35: 1.086
- C12-H36: 1.092
- N13-H37: 1.011
- C15-H38: 1.085
- C15-H39: 1.088
- C15-H40: 1.085

angle: value (degrees)
- C1-C2-C3: 115.9
- C1-C2-S14: 107.2
- C3-C2-S14: 117.2
- C2-C3-C4: 109.6
- C2-C3-C5: 111.4
- C2-C3-C6: 108.9
- C4-C3-C5: 108.0
- C4-C3-C6: 108.2
- C5-C3-C6: 110.8
- C3-C6-C7: 119.1
- C3-C6-C9: 117.2
- C3-C6-N13: 111.4
- C7-C6-C9: 87.4
- C7-C6-N13: 109.0

## C[C@@H](C(C)(C)[C@]12CC[C@@H]1COCN2)S(C)(=O)=O

bond: length (Å)
- C1-C2: 1.529
- C2-C3: 1.572
- C3-C4: 1.536
- C3-C5: 1.536
- C3-C6: 1.581
- C6-C7: 1.576
- C7-C8: 1.559
- C8-C9: 1.536
- C9-C10: 1.505
- C10-O11: 1.440
- O11-C12: 1.425
- C12-N13: 1.468
- C2-S14: 1.812
- S14-C15: 1.773
- S14=O16: 1.436
- S14=O17: 1.437
- C9-C6: 1.541
- N13-C6: 1.467
- C1-H18: 1.086
- C1-H19: 1.088
- C1-H20: 1.088
- C2-H21: 1.093
- C4-H22: 1.089
- C4-H23: 1.088
- C4-H24: 1.085
- C5-H25: 1.085
- C5-H26: 1.088
- C5-H27: 1.089
- C7-H28: 1.088
- C7-H29: 1.088
- C8-H30: 1.083
- C8-H31: 1.087
- C9-H32: 1.093
- C10-H33: 1.089
- C10-H34: 1.094
- C12-H35: 1.087
- C12-H36: 1.092
- N13-H37: 1.006
- C15-H38: 1.088
- C15-H39: 1.084
- C15-H40: 1.086

angle: value (degrees)
- C1-C2-C3: 116.6
- C1-C2-S14: 106.7
- C3-C2-S14: 113.7
- C2-C3-C4: 110.6
- C2-C3-C5: 107.6
- C2-C3-C6: 107.2
- C4-C3-C5: 107.2
- C4-C3-C6: 112.4
- C5-C3-C6: 111.8
- C3-C6-C7: 110.7
- C3-C6-C9: 121.3
- C3-C6-N13: 112.4
- C7-C6-C9: 84.5
- C7-C6-N13: 121.4

## N#CC[C@@H](Cl)CCc1ccc([N+](=O)[O-])cc1

bond: length (Å)
- N1#C2: 1.156
- C2-C3: 1.463
- C3-C4: 1.528
- C4-Cl5: 1.793
- C4-C6: 1.517
- C6-C7: 1.530
- C7-C8: 1.505
- C8:C9: 1.397
- C9:C10: 1.387
- C10:C11: 1.387
- C11-N12: 1.468
- N12=O13: 1.222
- N12-O14: 1.222
- C11:C15: 1.385
- C15:C16: 1.389
- C16:C8: 1.395
- C3-H17: 1.088
- C3-H18: 1.090
- C4-H19: 1.088
- C6-H20: 1.092
- C6-H21: 1.093
- C7-H22: 1.089
- C7-H23: 1.091
- C9-H24: 1.082
- C10-H25: 1.078
- C15-H26: 1.079
- C16-H27: 1.082

angle: value (degrees)
- N1-C2-C3: 178.0
- C2-C3-C4: 110.7
- C3-C4-Cl5: 107.3
- C3-C4-C6: 112.8
- Cl5-C4-C6: 110.4
- C4-C6-C7: 113.8
- C6-C7-C8: 112.1
- C7-C8-C9: 120.3
- C7-C8-C16: 120.8
- C9-C8-C16: 118.9
- C8-C9-C10: 121.0
- C9-C10-C11: 118.4
- C10-C11-N12: 118.9
- C10-C11-C15: 122.3

## OB(O)c1c(Cl)c(Cl)cc2nc(/N=N/c3cccnc3)oc12

bond: length (Å)
- O1-B2: 1.360
- B2-O3: 1.354
- B2-C4: 1.584
- C4:C5: 1.407
- C5-Cl6: 1.717
- C5:C7: 1.415
- C7-Cl8: 1.723
- C7:C9: 1.386
- C9:C10: 1.387
- C10:N11: 1.389
- N11:C12: 1.292
- C12-N13: 1.388
- N13=N14: 1.258
- N14-C15: 1.412
- C15:C16: 1.396
- C16:C17: 1.382
- C17:C18: 1.396
- C18:N19: 1.334
- N19:C20: 1.333
- C12:O21: 1.367
- O21:C22: 1.372
- C22:C4: 1.390
- C22:C10: 1.390
- C20:C15: 1.393
- O1-H23: 0.960
- O3-H24: 0.961
- C9-H25: 1.079
- C16-H26: 1.080
- C17-H27: 1.080
- C18-H28: 1.082
- C20-H29: 1.082

angle: value (degrees)
- O1-B2-O3: 117.9
- O1-B2-C4: 121.3
- O3-B2-C4: 120.8
- B2-C4-C5: 127.7
- B2-C4-C22: 119.7
- C5-C4-C22: 112.6
- C4-C5-Cl6: 120.2
- C4-C5-C7: 122.2
- Cl6-C5-C7: 117.5
- C5-C7-Cl8: 120.3
- C5-C7-C9: 122.2
- Cl8-C7-C9: 117.4
- C7-C9-C10: 116.7
- C9-C10-N11: 130.9

## OB(O)c1c(Cl)c(Cl)cc2nc(/N=N\c3cccnc3)oc12

bond: length (Å)
- O1-B2: 1.356
- B2-O3: 1.355
- B2-C4: 1.583
- C4:C5: 1.404
- C5-Cl6: 1.734
- C5:C7: 1.408
- C7-Cl8: 1.724
- C7:C9: 1.387
- C9:C10: 1.385
- C10:N11: 1.393
- N11:C12: 1.289
- C12-N13: 1.416
- N13=N14: 1.247
- N14-C15: 1.427
- C15:C16: 1.387
- C16:C17: 1.386
- C17:C18: 1.391
- C18:N19: 1.336
- N19:C20: 1.330
- C12:O21: 1.353
- O21:C22: 1.372
- C22:C4: 1.391
- C22:C10: 1.393
- C20:C15: 1.395
- O1-H23: 0.960
- O3-H24: 0.959
- C9-H25: 1.079
- C16-H26: 1.080
- C17-H27: 1.080
- C18-H28: 1.082
- C20-H29: 1.084

angle: value (degrees)
- O1-B2-O3: 118.7
- O1-B2-C4: 116.2
- O3-B2-C4: 125.1
- B2-C4-C5: 126.7
- B2-C4-C22: 120.6
- C5-C4-C22: 112.7
- C4-C5-Cl6: 119.9
- C4-C5-C7: 123.0
- Cl6-C5-C7: 117.1
- C5-C7-Cl8: 120.6
- C5-C7-C9: 121.6
- Cl8-C7-C9: 117.8
- C7-C9-C10: 116.9
- C9-C10-N11: 130.4

## Cc1cnc(Cl)cc1CNc1cccc2ccccc12

bond: length (Å)
- C1-C2: 1.500
- C2:C3: 1.388
- C3:N4: 1.338
- N4:C5: 1.316
- C5-Cl6: 1.734
- C5:C7: 1.391
- C7:C8: 1.385
- C8-C9: 1.510
- C9-N10: 1.445
- N10-C11: 1.396
- C11:C12: 1.378
- C12:C13: 1.412
- C13:C14: 1.367
- C14:C15: 1.418
- C15:C16: 1.416
- C16:C17: 1.371
- C17:C18: 1.409
- C18:C19: 1.373
- C19:C20: 1.417
- C8:C2: 1.402
- C20:C11: 1.434
- C20:C15: 1.419
- C1-H21: 1.088
- C1-H22: 1.091
- C1-H23: 1.091
- C3-H24: 1.083
- C7-H25: 1.079
- C9-H26: 1.097
- C9-H27: 1.091
- N10-H28: 1.005
- C12-H29: 1.080
- C13-H30: 1.081
- C14-H31: 1.081
- C16-H32: 1.082
- C17-H33: 1.081
- C18-H34: 1.081
- C19-H35: 1.081

angle: value (degrees)
- C1-C2-C3: 120.6
- C1-C2-C8: 122.1
- C3-C2-C8: 117.3
- C2-C3-N4: 124.7
- C3-N4-C5: 116.3
- N4-C5-Cl6: 116.7
- N4-C5-C7: 124.9
- Cl6-C5-C7: 118.4
- C5-C7-C8: 118.0
- C7-C8-C9: 121.3
- C7-C8-C2: 118.8
- C9-C8-C2: 119.9
- C8-C9-N10: 113.8
- C9-N10-C11: 119.5